Enthalpies of isomers, calculated (gas phase, 298.15 K)

C6H10O3 (±0.008 eV):

isomer	relative enthalpy (eV)
O=C(/C=C/CO)CCO	0.000
O=C(/C=C\CO)CCO	0.038

C8H18N2O (±0.02 eV):

isomer	relative enthalpy (eV)
CCNC(=O)NCC(C)(C)C	0.000
CCNC(=O)[C@H](N)C(C)(C)C	0.237
C[C@H]1[C@@H]([C@H](N)O)CCCN1C	0.980
CN[C@H]1CO[C@H](C(C)(C)C)N1	1.404

C8H7BrO2 (±0.009 eV):

isomer	relative enthalpy (eV)
O=C[C@H](/C=C\Br)c1ccco1	0.000
O=C[C@H](/C=C/Br)c1ccco1	0.055

C14H14FNO2 (±0.012 eV):

isomer	relative enthalpy (eV)
CO/C(Cc1ccco1)=N/Cc1ccc(F)cc1	0.000
CO/C(Cc1ccco1)=N\Cc1ccc(F)cc1	0.165

C10H13NO (±0.02 eV):

isomer	relative enthalpy (eV)
CC(C)(C)c1ncccc1C=O	0.000
C=Cc1ccc(CN)c(OC)c1	0.668
C=Cc1cccc(NCOC)c1	0.759
NC[C@H]1O[C@@H]1Cc1ccccc1	0.850
C#CC[C@](O)(C#N)CC1CCC1	2.536

C6H10O4Si (±0.009 eV):

isomer	relative enthalpy (eV)
O=C(O)CCOC(=O)/C=C\[SiH3]	0.000
O=C(O)CCOC(=O)/C=C/[SiH3]	0.025

C5H6ClNO (±0.008 eV):

isomer	relative enthalpy (eV)
NC(=O)/C=C/C=C/Cl	0.000
NC(=O)/C=C/C=C\Cl	0.014
NC(=O)/C=C\C=C/Cl	0.043
NC(=O)/C=C\C=C\Cl	0.064

C12H15FN4O2 (±0.013 eV):

isomer	relative enthalpy (eV)
NC(=O)c1ccc(C[C@H]2CCC[C@]2(F)C(N)=O)nn1	0.000
NC(=O)c1ccc(C[C@H]2CCC[C@@]2(F)C(N)=O)nn1	0.083